Computed vibrations (gas phase, harmonic):

CC(=O)C[C@@H](O)[C@@H](C)O, C6H12O3

Frequencies (harmonic, cm-1): 49, 80, 105, 114, 153, 239, 257, 296, 310, 338, 417, 450, 474, 534, 589, 615, 678, 815, 854, 874, 935, 982, 992, 1023, 1083, 1104, 1132, 1184, 1198, 1226, 1237, 1326, 1338, 1375, 1393, 1404, 1414, 1430, 1441, 1460, 1473, 1486, 1500, 1507, 1757, 3007, 3035, 3044, 3046, 3060, 3080, 3116, 3122, 3140, 3165, 3759, 3797
Zero-point energy: 473 kJ/mol
Entropy at 298.15 K (vibrations below 60 cm^-1 counted as 60): 421.2 J/(mol K)
Rotational constants (GHz): 3.465, 0.852, 0.774

C#C/C=C/C=C/C=C/NC(C)=O, C10H11NO

Frequencies (harmonic, cm-1): 23, 36, 44, 68, 101, 113, 158, 191, 211, 252, 279, 314, 383, 428, 458, 471, 517, 554, 588, 606, 619, 653, 656, 812, 853, 888, 938, 961, 977, 1006, 1019, 1021, 1057, 1159, 1178, 1204, 1235, 1252, 1292, 1310, 1316, 1327, 1361, 1407, 1477, 1496, 1527, 1632, 1665, 1701, 1768, 2151, 3057, 3135, 3142, 3144, 3151, 3160, 3161, 3168, 3218, 3463, 3646
Zero-point energy: 479 kJ/mol
Entropy at 298.15 K (vibrations below 60 cm^-1 counted as 60): 487.6 J/(mol K)
Rotational constants (GHz): 6.342, 0.201, 0.195

C#C/C=C/C=C/C=C\NC(C)=O, C10H11NO

Frequencies (harmonic, cm-1): 27, 39, 45, 64, 83, 117, 148, 205, 217, 220, 260, 365, 423, 434, 442, 480, 549, 574, 605, 610, 624, 655, 682, 783, 827, 880, 940, 974, 976, 1001, 1008, 1018, 1058, 1074, 1170, 1189, 1244, 1251, 1286, 1317, 1328, 1342, 1404, 1426, 1477, 1496, 1517, 1627, 1660, 1696, 1771, 2150, 3056, 3132, 3133, 3149, 3161, 3162, 3167, 3188, 3235, 3462, 3659
Zero-point energy: 480 kJ/mol
Entropy at 298.15 K (vibrations below 60 cm^-1 counted as 60): 490.5 J/(mol K)
Rotational constants (GHz): 2.998, 0.237, 0.220

C#C/C=C/C=C\C=C/NC(C)=O, C10H11NO

Frequencies (harmonic, cm-1): 18, 27, 53, 55, 110, 122, 140, 153, 200, 230, 336, 337, 422, 428, 495, 502, 568, 574, 608, 614, 628, 655, 721, 769, 798, 860, 951, 962, 981, 997, 1001, 1022, 1028, 1058, 1129, 1193, 1254, 1260, 1282, 1301, 1330, 1390, 1407, 1468, 1480, 1496, 1516, 1614, 1656, 1693, 1773, 2152, 3056, 3133, 3144, 3162, 3162, 3169, 3188, 3209, 3237, 3462, 3663
Zero-point energy: 481 kJ/mol
Entropy at 298.15 K (vibrations below 60 cm^-1 counted as 60): 487.9 J/(mol K)
Rotational constants (GHz): 4.113, 0.238, 0.226

C#C/C=C/C=C\C=C\NC(C)=O, C10H11NO

Frequencies (harmonic, cm-1): 23, 36, 47, 75, 109, 120, 145, 177, 188, 276, 289, 314, 407, 409, 491, 506, 533, 542, 606, 609, 626, 654, 690, 778, 855, 861, 949, 954, 982, 1006, 1008, 1026, 1057, 1062, 1180, 1210, 1246, 1252, 1286, 1307, 1314, 1342, 1406, 1441, 1478, 1496, 1529, 1621, 1659, 1697, 1769, 2150, 3056, 3134, 3153, 3160, 3162, 3164, 3173, 3184, 3216, 3463, 3644
Zero-point energy: 480 kJ/mol
Entropy at 298.15 K (vibrations below 60 cm^-1 counted as 60): 488.2 J/(mol K)
Rotational constants (GHz): 2.583, 0.247, 0.226

CCc1c2ccncc2c(C#CCl)c2nonc12, C13H8ClN3O

Frequencies (harmonic, cm-1): 39, 45, 58, 95, 107, 140, 211, 217, 236, 254, 263, 280, 308, 338, 367, 410, 429, 450, 471, 481, 561, 587, 625, 651, 676, 683, 754, 770, 807, 811, 825, 888, 917, 927, 942, 952, 967, 988, 1035, 1048, 1081, 1102, 1124, 1198, 1208, 1245, 1282, 1332, 1352, 1378, 1391, 1413, 1435, 1441, 1473, 1502, 1506, 1509, 1515, 1528, 1594, 1615, 1650, 2268, 3042, 3062, 3102, 3125, 3128, 3165, 3196, 3217
Zero-point energy: 483 kJ/mol
Entropy at 298.15 K (vibrations below 60 cm^-1 counted as 60): 513.9 J/(mol K)
Rotational constants (GHz): 0.537, 0.275, 0.186